**Computed geometry (isolated molecules, Å, at the energy minimum)**

**O=S(=O)(c1ccc2nonc2c1)c1ncco1, C9H5N3O4S**

Rotational constants (GHz): 0.889, 0.267, 0.257

22
O=S(=O)(c1ccc2nonc2c1)c1ncco1 C9H5N3O4S
C 1.92 -1.36 1.23
C 1.87 1.12 1.37
C -0.12 -0.23 0.95
H -2.09 -0.42 -4.05
O -2.04 -0.60 -1.98
C 2.58 -0.12 1.42
H -0.08 1.93 1.09
S -1.86 -0.22 0.67
N 3.86 -0.34 1.62
C -1.88 1.43 -2.80
N -1.83 1.55 -1.42
C -2.01 0.13 -3.13
O -2.34 -1.56 0.69
C -1.94 0.33 -1.01
C 0.53 1.04 1.13
N 2.80 -2.34 1.32
H 2.38 2.06 1.51
H -0.00 -2.36 0.85
O -2.43 0.81 1.47
H -1.83 2.29 -3.45
O 3.98 -1.70 1.56
C 0.52 -1.43 0.98

**C#C/C(C)=C/Br, C5H5Br**

Rotational constants (GHz): 7.316, 1.001, 0.885

11
C#C/C(C)=C/Br C5H5Br
Br 1.30 -2.69 -0.59
C 0.30 -0.25 1.37
C -0.60 1.01 -0.59
C 0.43 -1.08 -1.01
C 0.07 -0.16 -0.11
H -0.65 -0.21 1.90
H 0.82 -1.16 1.64
C -1.16 2.01 -0.95
H -1.65 2.89 -1.28
H 0.23 -0.97 -2.07
H 0.90 0.61 1.70

**CC(C)(C)[C@@H]1C[C@H]1/C=C/F, C9H15F**

Rotational constants (GHz): 2.962, 0.569, 0.550

25
CC(C)(C)[C@@H]1C[C@H]1/C=C/F C9H15F
C 1.72 0.51 -1.28
H 2.25 1.19 -0.61
C 2.02 -1.38 0.31
H 0.56 0.74 1.18
H 1.52 -2.16 0.89
C 0.30 -1.52 -1.48
H -1.47 2.79 -0.01
H -0.43 -0.99 -2.09
C -2.53 2.10 1.62
H -1.40 -0.42 2.08
H 2.56 -0.74 1.01
C -1.78 1.92 0.55
H 1.02 1.10 -1.87
H 2.75 -1.86 -0.34
H 2.46 0.08 -1.97
C -1.32 0.59 0.09
H -1.45 -1.55 0.65
H -2.92 1.32 2.26
H 1.04 -1.96 -2.15
H -0.21 -2.33 -0.96
H -1.64 0.33 -0.92
C 0.05 0.09 0.48
F -2.91 3.32 2.02
C 1.00 -0.58 -0.50
C -1.18 -0.57 1.03

**CC(C)(C)[C@@H]1C[C@H]1/C=C\F, C9H15F**

Rotational constants (GHz): 2.372, 0.681, 0.633

25
CC(C)(C)[C@@H]1C[C@H]1/C=C\F C9H15F
C 1.83 -0.63 0.74
H -1.32 -1.17 -0.40
C -1.16 -1.75 -3.02
C -0.00 0.61 -0.36
H 0.68 1.06 -1.07
H -1.11 -1.95 -4.08
H 1.48 -1.58 0.32
H -0.67 -1.28 1.65
C -0.29 -0.32 1.99
H 0.24 -0.49 2.93
H 1.69 1.47 2.50
H 2.36 -0.84 1.67
H -2.05 1.07 0.37
C -1.43 1.03 -0.50
F -1.51 -2.84 -2.31
C -1.00 -0.33 -0.99
H -1.14 0.33 2.22
C -0.92 -0.59 -2.44
H 2.54 -0.20 0.03
C 0.66 0.32 0.98
H -0.65 0.23 -3.09
H 1.88 2.11 0.86
C 1.18 1.64 1.55
H -1.66 1.78 -1.25
H 0.36 2.33 1.72

**CN[C@@]12CC[C@@H]1O[C@@H](/N=N/C1CCCCC1)NC2, C13H24N4O**

Rotational constants (GHz): 1.275, 0.151, 0.147

42
CN[C@@]12CC[C@@H]1O[C@@H](/N=N/C1CCCCC1)NC2 C13H24N4O
H -4.67 -1.49 3.62
O 1.50 0.23 -0.39
H 0.11 0.77 -3.96
H 3.96 0.11 -3.59
H -2.64 -2.15 4.87
H 0.45 -0.80 -3.26
H -1.02 -0.44 5.63
C -0.87 -0.52 3.48
H -2.71 -2.18 2.26
H 0.02 0.12 3.42
H -0.29 1.58 -1.74
C 2.42 0.22 -1.46
C -3.78 -0.86 3.58
C 0.52 0.27 -3.08
H 3.83 -1.53 -1.69
C -1.74 -0.28 2.25
H 3.27 0.81 -1.12
H 1.22 2.29 -4.98
C -3.00 -1.13 2.30
C -1.65 -0.24 4.76
H -3.48 -0.86 5.72
N -0.96 -0.67 1.07
C 1.97 0.69 -2.86
H 2.69 -0.89 -4.33
H -3.61 -0.93 1.42
H 2.95 1.93 -5.06
C 2.91 -1.10 -2.09
H 2.13 -1.86 -2.10
C 2.98 -0.35 -3.44
N -0.63 0.30 0.37
C -2.92 -1.09 4.82
C 0.18 -0.11 -0.78
N 2.12 2.11 -3.09
H -1.92 0.82 4.80
H 2.96 2.43 -2.63
H 0.10 -1.19 -0.94
C 2.18 2.48 -4.50
N -0.31 0.58 -1.92
H 2.38 3.54 -4.58
H -2.00 0.78 2.18
H -4.13 0.18 3.58
H -0.52 -1.55 3.47

**CN[C@@]12CC[C@@H]1O[C@H](/N=N/C1CCCCC1)NC2, C13H24N4O**

Rotational constants (GHz): 0.985, 0.175, 0.171

42
CN[C@@]12CC[C@@H]1O[C@H](/N=N/C1CCCCC1)NC2 C13H24N4O
H -0.52 -0.32 -0.63
H 1.61 4.49 -2.38
H -0.36 -2.95 -0.08
N -1.97 0.16 0.76
H 3.92 4.02 -1.61
H 4.70 1.69 -1.30
C 3.64 1.93 -1.22
C -2.87 -0.91 0.36
C 1.80 2.48 0.45
H -3.86 -0.74 0.78
O -0.13 -1.30 1.15
H -2.98 -4.21 0.43
H -3.16 -2.53 -1.96
H -1.06 -4.40 1.85
H 3.45 1.14 0.79
H 3.88 2.85 0.71
H -2.35 -1.81 2.89
H -2.97 -0.85 -0.73
C 3.31 3.20 -1.99
H 1.23 2.77 -2.30
H -3.31 -4.28 -1.84
H -0.26 -3.15 2.83
C -2.39 -2.30 0.75
C 3.26 2.07 0.25
C 1.45 3.71 -0.38
N 0.95 1.37 0.01
N 0.23 0.92 0.91
N -3.10 -3.31 -0.01
H 0.38 3.92 -0.27
H 1.99 4.56 0.05
H -1.72 -3.51 -1.65
H 3.08 1.09 -1.65
H -2.02 0.33 1.76
C -1.00 -3.33 2.06
C -2.40 -2.69 2.24
C 1.83 3.56 -1.85
H 3.57 3.08 -3.05
C -0.83 -2.49 0.79
C -2.79 -3.41 -1.43
C -0.62 -0.17 0.45
H 1.60 2.66 1.51
H -3.23 -3.32 2.55